Conformers (computed, isolated molecules, atoms numbered as in the SMILES, hydrogens last, machine-learned potential, ±0.4 kJ/mol)

N[C@@H]1CN(Br)CCO1:

conformer	shape	energy above the lowest (kJ/mol)
1	H9-N1-C2-C3 64°; N1 on C2 equatorial; Br5 on N4 equatorial	0.00
2	H9-N1-C2-C3 -177°; N1 on C2 equatorial; Br5 on N4 axial	6.79
3	H9-N1-C2-C3 176°; N1 on C2 equatorial; Br5 on N4 equatorial	16.31
4	H9-N1-C2-C3 178°; N1 on C2 axial; Br5 on N4 axial	18.00
5	H9-N1-C2-C3 -65°; N1 on C2 equatorial; Br5 on N4 axial	22.30

17
N[C@@H]1CN(Br)CCO1 conformer 1, 0.00 kJ/mol
N 1.296 -1.309 -1.623
C 0.512 -0.294 -1.004
C 1.140 0.087 0.329
N 0.318 1.128 0.948
Br 1.098 1.591 2.615
C -1.032 0.616 1.186
C -1.610 0.251 -0.168
O -0.827 -0.746 -0.799
H 1.282 -2.149 -1.059
H 0.916 -1.544 -2.529
H 0.484 0.585 -1.657
H 1.204 -0.811 0.958
H 2.140 0.478 0.162
H -1.023 -0.267 1.835
H -1.626 1.399 1.654
H -2.610 -0.161 -0.051
H -1.663 1.146 -0.798

17
N[C@@H]1CN(Br)CCO1 conformer 2, 6.79 kJ/mol
N 0.913 -0.756 2.123
C 0.087 -0.352 1.034
C 0.423 -1.177 -0.197
N -0.276 -0.768 -1.423
Br -2.116 -1.274 -1.288
C -0.190 0.690 -1.588
C -0.536 1.463 -0.333
O 0.282 1.036 0.746
H 0.671 -0.243 2.959
H 1.884 -0.557 1.915
H -0.961 -0.504 1.310
H 1.488 -1.046 -0.415
H 0.232 -2.231 -0.014
H 0.854 0.884 -1.849
H -0.819 0.982 -2.427
H -1.593 1.327 -0.082
H -0.344 2.526 -0.470

17
N[C@@H]1CN(Br)CCO1 conformer 3, 16.31 kJ/mol
N 2.209 0.695 -0.720
C 0.875 0.669 -0.176
C 0.722 -0.537 0.740
N -0.666 -0.559 1.206
Br -0.894 -2.048 2.359
C -1.556 -0.716 0.054
C -1.340 0.489 -0.845
O 0.004 0.559 -1.281
H 2.284 1.462 -1.376
H 2.883 0.857 0.016
H 0.597 1.575 0.385
H 0.991 -1.435 0.175
H 1.379 -0.441 1.604
H -1.340 -1.635 -0.502
H -2.586 -0.743 0.406
H -1.953 0.405 -1.738
H -1.611 1.403 -0.307

17
N[C@@H]1CN(Br)CCO1 conformer 4, 18.00 kJ/mol
N -0.676 -1.953 0.077
C -0.534 -0.835 -0.810
C 0.923 -0.400 -0.977
N 1.477 0.482 0.060
Br 1.899 -0.500 1.646
C 0.514 1.541 0.388
C -0.884 1.020 0.637
O -1.347 0.303 -0.495
H -1.652 -2.192 0.188
H -0.272 -1.788 0.987
H -0.906 -1.142 -1.786
H 0.981 0.200 -1.888
H 1.570 -1.266 -1.089
H 0.893 2.109 1.235
H 0.499 2.190 -0.492
H -0.902 0.389 1.532
H -1.582 1.841 0.786

C=CC/C=C/P:

conformer	shape	energy above the lowest (kJ/mol)
1	C1-C2-C3-C4 -116°; C2-C3-C4-C5 10°; C4-C5-P6-H14 132°	0.00
2	C1-C2-C3-C4 116°; C2-C3-C4-C5 116°; C4-C5-P6-H14 -17°	3.23
3	C1-C2-C3-C4 117°; C2-C3-C4-C5 119°; C4-C5-P6-H14 113°	3.31
4	C1-C2-C3-C4 115°; C2-C3-C4-C5 -13°; C4-C5-P6-H14 -112°	3.74
5	C1-C2-C3-C4 -11°; C2-C3-C4-C5 117°; C4-C5-P6-H14 113°	3.75

15
C=CC/C=C/P conformer 1, 0.00 kJ/mol
C -2.393 0.696 -0.571
C -1.234 0.217 -1.020
C -0.633 -1.082 -0.586
C 0.680 -0.950 0.135
C 1.214 0.195 0.570
P 2.812 0.176 1.436
H -2.978 0.152 0.160
H -2.786 1.638 -0.921
H -0.669 0.791 -1.746
H -0.475 -1.721 -1.460
H -1.337 -1.619 0.055
H 1.216 -1.877 0.314
H 0.686 1.128 0.408
H 3.435 1.225 0.720
H 2.462 1.030 2.507

15
C=CC/C=C/P conformer 2, 3.23 kJ/mol
C -1.507 -1.659 1.845
C -1.268 -1.128 0.647
C -0.881 0.305 0.418
C 0.498 0.411 -0.167
C 0.768 0.900 -1.381
P 2.393 0.881 -2.190
H -1.449 -1.060 2.745
H -1.769 -2.701 1.956
H -1.328 -1.753 -0.237
H -1.593 0.781 -0.260
H -0.921 0.838 1.371
H 1.308 0.034 0.450
H -0.055 1.256 -1.995
H 3.161 0.621 -1.034
H 2.642 2.273 -2.169

15
C=CC/C=C/P conformer 3, 3.31 kJ/mol
C 1.263 -1.069 2.342
C 0.234 -0.818 1.534
C -0.057 0.525 0.930
C 0.042 0.484 -0.568
C -0.967 0.764 -1.398
P -0.852 0.850 -3.208
H 1.953 -0.285 2.626
H 1.441 -2.058 2.739
H -0.439 -1.623 1.259
H -1.059 0.855 1.211
H 0.653 1.253 1.329
H 1.005 0.188 -0.974
H -1.921 1.065 -0.976
H -1.659 -0.272 -3.507
H 0.363 0.142 -3.339

15
C=CC/C=C/P conformer 4, 3.74 kJ/mol
C -1.592 -0.906 -1.862
C -1.436 -0.177 -0.758
C -0.917 -0.714 0.537
C 0.401 -0.125 0.968
C 1.205 0.607 0.191
P 2.865 1.180 0.647
H -1.340 -1.958 -1.877
H -1.976 -0.473 -2.775
H -1.688 0.878 -0.777
H -0.818 -1.801 0.472
H -1.648 -0.524 1.328
H 0.700 -0.338 1.989
H 0.912 0.799 -0.836
H 2.586 2.565 0.714
H 2.745 0.986 2.040